**Conformers (computed, gas phase, atoms numbered as in the SMILES, hydrogens last, machine-learned potential, ±0.004 eV)**

**O=C(Nc1c(NO)cnc2ccnnc12)N[C@H]1CCSC1**

conformer	shape	relative energy (eV)
1	O1-C2-N3-C4 11°; C2-N3-C4-C5 -49°; C4-C5-N6-O7 168°; C5-N6-O7-H24 123°; O1-C2-N16-C17 -174°; hydrogen bond N3-H···N14 2.11 Å; hydrogen bond N6-H···O1 1.82 Å	0.000
2	O1-C2-N3-C4 14°; C2-N3-C4-C5 -47°; C4-C5-N6-O7 166°; C5-N6-O7-H24 123°; O1-C2-N16-C17 -13°; hydrogen bond N3-H···N14 2.10 Å; hydrogen bond N6-H···O1 1.81 Å	0.026
3	O1-C2-N3-C4 8°; C2-N3-C4-C5 -46°; C4-C5-N6-O7 169°; C5-N6-O7-H24 122°; O1-C2-N16-C17 7°; hydrogen bond N3-H···N14 2.10 Å; hydrogen bond N6-H···O1 1.82 Å	0.044
4	O1-C2-N3-C4 -11°; C2-N3-C4-C5 48°; C4-C5-N6-O7 -167°; C5-N6-O7-H24 -124°; O1-C2-N16-C17 171°; hydrogen bond N3-H···N14 2.10 Å; hydrogen bond N6-H···O1 1.81 Å	0.058
5	O1-C2-N3-C4 9°; C2-N3-C4-C5 -47°; C4-C5-N6-O7 168°; C5-N6-O7-H24 124°; O1-C2-N16-C17 3°; hydrogen bond N3-H···N14 2.09 Å; hydrogen bond N6-H···O1 1.82 Å	0.100

**NC[C@H]1CCC=C[C@H]1C1CCC1**

conformer	shape	relative energy (eV)
1	H13-N1-C2-C3 180°; N1-C2-C3-C4 54°; C7-C8-C9-C10 -174°	0.000
2	H13-N1-C2-C3 176°; N1-C2-C3-C4 175°; C7-C8-C9-C10 -53°	0.008
3	H13-N1-C2-C3 -180°; N1-C2-C3-C4 -180°; C7-C8-C9-C10 -53°	0.019
4	H13-N1-C2-C3 172°; N1-C2-C3-C4 70°; C7-C8-C9-C10 -157°	0.028
5	H13-N1-C2-C3 54°; N1-C2-C3-C4 68°; C7-C8-C9-C10 56°	0.048